Geometry, calculated (gas phase, Å, at the energy minimum):

CC[C@@H]1CC[C@@H]1C(C)=O, C8H14O:

23
C8H14O
H 1.211 -2.740 -1.976
H -1.667 -0.258 0.436
H -1.505 2.692 -0.390
C 1.092 0.296 1.677
H 0.768 -3.450 -0.409
C 0.687 -2.564 -1.041
H -2.504 1.495 -1.208
O 2.363 -0.918 -0.647
H 1.474 0.010 2.654
C -0.264 1.033 1.627
H 1.873 0.816 1.127
C -0.664 0.170 0.405
H 0.071 -1.630 1.412
C 0.484 -0.818 0.812
C 1.296 -1.389 -0.317
H -0.241 2.111 1.474
C -0.450 0.874 -0.925
H -0.374 -2.394 -1.225
H -0.879 0.814 2.498
H -1.338 2.447 -2.125
H 0.547 1.321 -0.944
C -1.508 1.939 -1.178
H -0.472 0.142 -1.737

Rotational constants (GHz): 2.203, 1.238, 0.988

CC[C@@H]1CC[C@H]1C(C)=O, C8H14O:

23
C8H14O
O 0.074 -2.184 -0.717
C 1.901 -1.220 -1.904
C 1.616 0.269 1.049
C 0.603 0.059 -0.114
H 1.960 -0.689 1.437
H -2.449 0.997 1.385
C -0.539 0.160 0.914
H 1.661 -0.540 -2.722
H 2.474 0.911 0.859
C -2.539 0.214 -0.622
C -1.795 0.902 0.514
H 0.619 0.921 -0.787
H -0.784 -0.849 1.252
H -1.917 0.153 -1.516
H 0.397 1.922 1.802
H 2.820 -0.856 -1.442
H 2.049 -2.222 -2.294
H -2.811 -0.805 -0.348
C 0.775 -1.212 -0.901
H 0.406 0.558 2.938
C 0.452 0.836 1.887
H -3.448 0.753 -0.886
H -1.524 1.920 0.217

Rotational constants (GHz): 2.022, 1.345, 0.942

CC[C@@H]1CC[C@H]1C1CC1, C9H16:

25
C9H16
H 1.685 0.009 -2.210
C -1.642 -0.364 1.128
C -0.129 -0.221 0.840
C 0.269 1.665 -2.641
H 0.334 -2.239 0.341
C 0.328 1.410 -1.161
H -1.946 1.664 0.362
H 0.279 0.600 1.439
H -0.064 -2.155 2.822
C -0.498 0.319 -0.562
H -1.986 -1.365 0.861
C 1.503 1.058 -2.030
H -0.369 1.020 -3.226
H -2.761 0.470 -0.665
C -1.907 0.641 -0.014
C 0.909 -1.915 2.391
H 2.390 1.670 -1.968
H 1.362 -1.140 3.010
H 1.533 -2.805 2.457
H 0.326 2.685 -2.988
C 0.760 -1.439 0.953
H 0.446 2.285 -0.532
H -2.006 -0.118 2.123
H -0.559 -0.522 -1.261
H 1.742 -1.212 0.531

Rotational constants (GHz): 2.629, 1.016, 0.784

CC[C@@H]1CC[C@H]1CCl, C7H13Cl:

21
C7H13Cl
C 0.047 -0.877 -0.943
H -0.376 -0.850 1.981
C 0.150 0.180 0.181
H -1.331 1.407 -0.853
C 0.165 0.269 -1.976
H 0.248 2.217 -0.823
H 1.203 0.423 -2.270
H -1.732 -0.132 1.134
C -0.600 1.271 2.315
C -0.693 0.036 1.429
H 2.088 -1.550 -0.968
H 0.430 1.443 2.629
C -0.252 1.251 -0.860
H -0.936 2.160 1.780
C 1.083 -1.963 -1.020
H 0.985 -2.556 -1.926
H -0.453 0.211 -2.869
H 1.203 0.308 0.452
Cl 0.934 -3.104 0.355
H -0.954 -1.311 -0.959
H -1.210 1.168 3.211

Rotational constants (GHz): 2.155, 1.133, 0.785

CC[C@@H]1CC[C@@H]1CO, C7H14O:

22
C7H14O
H 0.354 0.194 2.075
O 0.301 2.227 1.646
H 0.321 0.125 -1.731
C 0.950 0.967 1.576
C 1.288 0.545 0.162
H 2.625 -0.979 -0.689
H 2.367 -1.231 1.046
C 0.097 -0.017 -0.671
C 0.524 -1.442 -0.251
H -2.136 -0.282 -2.291
H -1.563 0.293 0.657
H 1.872 1.080 2.146
H -3.350 -0.109 -1.024
C 1.910 -0.873 0.124
H -1.454 1.472 -0.651
C -2.322 -0.407 -1.224
H -0.027 -1.775 0.630
H -2.229 -1.468 -0.993
C -1.332 0.412 -0.406
H -0.538 2.151 1.189
H 0.484 -2.225 -1.005
H 1.859 1.341 -0.313

Rotational constants (GHz): 2.494, 1.669, 1.109

CC[C@@H]1CC[C@@H]1COC, C8H16O:

25
C8H16O
H 1.220 3.461 -0.819
C 0.059 -1.305 0.394
H 0.445 -1.905 1.222
C -0.839 1.112 0.089
H -1.562 -1.584 -1.051
H -1.470 -2.944 0.080
H -2.897 -0.434 0.716
H -0.324 0.267 1.972
C 1.145 -1.139 -0.648
H -2.126 -1.431 1.961
H 0.020 2.645 -1.847
H 0.811 -0.442 -1.420
H -1.638 1.762 0.472
H 1.289 -2.103 -1.144
O 0.372 1.832 0.026
C -1.313 -1.873 -0.030
C 2.464 -0.661 -0.056
H 2.827 -1.368 0.692
H 3.231 -0.563 -0.823
H 2.335 0.309 0.421
C -1.974 -0.936 1.004
C -0.684 -0.078 1.004
C 0.262 2.949 -0.823
H -0.515 3.636 -0.473
H -1.137 0.792 -0.920

Rotational constants (GHz): 1.911, 1.315, 0.886